## Tautomers (computed, gas phase, 298.15 K, ±0.5 kcal/mol)

tautomer A	tautomer B	ΔH (A to B) (kcal/mol)	ΔG (A to B) (kcal/mol)	B at equilibrium (%)
CP(C)C=C(O)N=CS(C)(=O)=O	CP(C)CC(=O)N=CS(C)(=O)=O	-8.9	-8.4	>99